**Computed electron affinities of radicals (isolated molecules, 298.15 K, from a machine-learned potential, ±0.019 eV)**

radical: anion | electron affinity (eV)
- [O]N=CCO: [O-]N=CCO | 2.010
- COC(CB([O])O)OC: COC(CB([O-])O)OC | 3.051